Conformers of C#C[C@H](Cc1ccc(OC)cc1)N=O (computed, isolated molecules, atoms numbered as in the SMILES, hydrogens last, ±0.1 kcal/mol):

conformer	shape	energy above the lowest (kcal/mol)
1	C2-C3-C4-C5 175°; C3-C4-C5-C6 93°; C7-C8-O9-C10 -1°; C2-C3-N13-O14 -122°	0.00
2	C2-C3-C4-C5 -58°; C3-C4-C5-C6 -87°; C7-C8-O9-C10 0°; C2-C3-N13-O14 2°	0.08
3	C2-C3-C4-C5 65°; C3-C4-C5-C6 85°; C7-C8-O9-C10 -179°; C2-C3-N13-O14 -133°	0.12
4	C2-C3-C4-C5 69°; C3-C4-C5-C6 -88°; C7-C8-O9-C10 -180°; C2-C3-N13-O14 7°	0.14
5	C2-C3-C4-C5 65°; C3-C4-C5-C6 -91°; C7-C8-O9-C10 180°; C2-C3-N13-O14 -133°	0.15